Conformers, computed (isolated molecules, atoms numbered as in the SMILES, hydrogens last, ±0.004 eV)

CCN1CNC[C@@H]2CC[C@@H](F)[C@H](C(=O)Oc3ccccn3)[C@H]21

conformer: shape | ΔE (eV)
- 1: C1-C2-N3-C4 76°; C10-C12-C13-O14 -50°; C12-C13-O15-C16 179°; C13-O15-C16-C17 59°; C2 on N3 axial; C8 on C7 equatorial; C12 on C22 equatorial; C6 on C7 equatorial; F11 on C10 equatorial; C13 on C12 equatorial; N3 on C22 equatorial | 0.000
- 2: C1-C2-N3-C4 77°; C10-C12-C13-O14 127°; C12-C13-O15-C16 -167°; C13-O15-C16-C17 63°; C2 on N3 axial; C8 on C7 equatorial; C12 on C22 equatorial; C6 on C7 equatorial; F11 on C10 equatorial; C13 on C12 equatorial; N3 on C22 equatorial | 0.021
- 3: C1-C2-N3-C4 60°; C10-C12-C13-O14 -66°; C12-C13-O15-C16 -179°; C13-O15-C16-C17 91°; C2 on N3 equatorial; C8 on C7 equatorial; C12 on C22 equatorial; C6 on C7 equatorial; F11 on C10 equatorial; C13 on C12 equatorial; N3 on C22 equatorial | 0.074
- 4: C1-C2-N3-C4 -100°; C10-C12-C13-O14 125°; C12-C13-O15-C16 -179°; C13-O15-C16-C17 -82°; C2 on N3 equatorial; C8 on C7 equatorial; C12 on C22 equatorial; C6 on C7 equatorial; F11 on C10 equatorial; C13 on C12 equatorial; N3 on C22 equatorial | 0.156
- 5: C1-C2-N3-C4 -79°; C10-C12-C13-O14 -54°; C12-C13-O15-C16 -178°; C13-O15-C16-C17 66° | 0.222

CCN1COC[C@@H](OC)C1

- 1: C1-C2-N3-C4 -71°; C6-C7-O8-C9 -77°; C2 on N3 axial; O8 on C7 equatorial | 0.000
- 2: C1-C2-N3-C4 -71°; C6-C7-O8-C9 -166°; C2 on N3 axial; O8 on C7 equatorial | 0.003
- 3: C1-C2-N3-C4 -170°; C6-C7-O8-C9 -77°; C2 on N3 axial; O8 on C7 equatorial | 0.005
- 4: C1-C2-N3-C4 -170°; C6-C7-O8-C9 -165°; C2 on N3 axial; O8 on C7 equatorial | 0.007
- 5: C1-C2-N3-C4 171°; C6-C7-O8-C9 -162°; C2 on N3 equatorial; O8 on C7 equatorial | 0.033

CCN1COC[C@@H](S[C@@H](C[C@@H](O)c2ccccc2)OCCNC)C1

- 1: C1-C2-N3-C4 171°; C6-C7-S8-C9 -71°; C7-S8-C9-C10 104°; S8-C9-C10-C11 -172°; C9-C10-C11-O12 61° | 0.000
- 2: C1-C2-N3-C4 172°; C6-C7-S8-C9 -141°; C7-S8-C9-C10 173°; S8-C9-C10-C11 -177°; C9-C10-C11-O12 63° | 0.000
- 3: C1-C2-N3-C4 63°; C6-C7-S8-C9 -141°; C7-S8-C9-C10 -180°; S8-C9-C10-C11 64°; C9-C10-C11-O12 66°; hydrogen bond O12-H···O19 1.98 Å | 0.034
- 4: C1-C2-N3-C4 173°; C6-C7-S8-C9 -153°; C7-S8-C9-C10 115°; S8-C9-C10-C11 -175°; C9-C10-C11-O12 64° | 0.047
- 5: C1-C2-N3-C4 -42°; C6-C7-S8-C9 -72°; C7-S8-C9-C10 166°; S8-C9-C10-C11 -64°; C9-C10-C11-O12 -178°; C2 on N3 axial; S8 on C7 axial | 0.099

CCN1COC[C@@H](S[C@H](C[C@@H](O)c2ccccc2)OCCNC)C1

- 1: C1-C2-N3-C4 -69°; C6-C7-S8-C9 -108°; C7-S8-C9-C10 68°; S8-C9-C10-C11 168°; C9-C10-C11-O12 -31°; C2 on N3 equatorial; S8 on C7 axial; hydrogen bond N22-H···O12 2.11 Å | 0.000
- 2: C1-C2-N3-C4 61°; C6-C7-S8-C9 -84°; C7-S8-C9-C10 -167°; S8-C9-C10-C11 76°; C9-C10-C11-O12 63° | 0.050
- 3: C1-C2-N3-C4 -65°; C6-C7-S8-C9 -68°; C7-S8-C9-C10 -83°; S8-C9-C10-C11 -179°; C9-C10-C11-O12 73°; hydrogen bond O12-H···O19 1.91 Å | 0.073
- 4: C1-C2-N3-C4 172°; C6-C7-S8-C9 -91°; C7-S8-C9-C10 -173°; S8-C9-C10-C11 -59°; C9-C10-C11-O12 172° | 0.159
- 5: C1-C2-N3-C4 -63°; C6-C7-S8-C9 74°; C7-S8-C9-C10 -146°; S8-C9-C10-C11 76°; C9-C10-C11-O12 58° | 0.177

CCN1COC[C@@H](S[C@H](C[C@H](O)c2ccccc2)OCCNC)C1

- 1: C1-C2-N3-C4 -171°; C6-C7-S8-C9 -102°; C7-S8-C9-C10 59°; S8-C9-C10-C11 178°; C9-C10-C11-O12 75°; C2 on N3 axial; S8 on C7 equatorial; hydrogen bond O12-H···O19 1.96 Å | 0.000
- 2: C1-C2-N3-C4 72°; C6-C7-S8-C9 -174°; C7-S8-C9-C10 49°; S8-C9-C10-C11 158°; C9-C10-C11-O12 -177°; C2 on N3 equatorial; S8 on C7 equatorial | 0.117
- 3: C1-C2-N3-C4 -72°; C6-C7-S8-C9 -85°; C7-S8-C9-C10 -97°; S8-C9-C10-C11 175°; C9-C10-C11-O12 -60°; C2 on N3 axial; S8 on C7 equatorial | 0.167
- 4: C1-C2-N3-C4 -56°; C6-C7-S8-C9 65°; C7-S8-C9-C10 -105°; S8-C9-C10-C11 168°; C9-C10-C11-O12 65°; C2 on N3 equatorial; S8 on C7 equatorial; hydrogen bond O12-H···O19 1.93 Å | 0.172
- 5: C1-C2-N3-C4 -65°; C6-C7-S8-C9 177°; C7-S8-C9-C10 173°; S8-C9-C10-C11 65°; C9-C10-C11-O12 177°; C2 on N3 equatorial; S8 on C7 equatorial | 0.187

CCN1CS[C@@H]2C[C@](F)(N(CS)c3ccnnc3)C[C@H]21

- 1: C1-C2-N3-C4 -66°; C7-C8-N10-C11 45°; C8-N10-C11-S12 83°; N10-C11-S12-H33 -63°; C8-N10-C13-C14 155° | 0.000
- 2: C1-C2-N3-C4 -65°; C7-C8-N10-C11 41°; C8-N10-C11-S12 80°; N10-C11-S12-H33 71°; C8-N10-C13-C14 160° | 0.045
- 3: C1-C2-N3-C4 -65°; C7-C8-N10-C11 45°; C8-N10-C11-S12 72°; N10-C11-S12-H33 145°; C8-N10-C13-C14 -25° | 0.048
- 4: C1-C2-N3-C4 -165°; C7-C8-N10-C11 40°; C8-N10-C11-S12 78°; N10-C11-S12-H33 70°; C8-N10-C13-C14 160° | 0.077